# Conformers (calculated, isolated molecules, atoms numbered as in the SMILES, hydrogens last, ±0.004 eV)

## C/N=C(\C=O)Cc1ccccc1

| conformer | shape | energy above the lowest (eV) |
| --- | --- | --- |
| 1 | N2-C3-C4-O5 -167°; N2-C3-C6-C7 -102°; C3-C6-C7-C8 75° | 0.000 |
| 2 | N2-C3-C4-O5 -170°; N2-C3-C6-C7 -99°; C3-C6-C7-C8 81° | 0.003 |
| 3 | N2-C3-C4-O5 -173°; N2-C3-C6-C7 -100°; C3-C6-C7-C8 -106° | 0.006 |
| 4 | N2-C3-C4-O5 19°; N2-C3-C6-C7 -121°; C3-C6-C7-C8 58° | 0.039 |
| 5 | N2-C3-C4-O5 -179°; N2-C3-C6-C7 2°; C3-C6-C7-C8 -84° | 0.078 |

## O=C(O)c1cccc(NC[N+](=O)[O-])c1

| conformer | shape | energy above the lowest (eV) |
| --- | --- | --- |
| 1 | O1-C2-O3-H15 0°; O1-C2-C4-C5 180°; C7-C8-N9-C10 -11°; C8-N9-C10-N11 -66°; N9-C10-N11-O12 154° | 0.000 |
| 2 | O1-C2-O3-H15 0°; O1-C2-C4-C5 179°; C7-C8-N9-C10 166°; C8-N9-C10-N11 -67°; N9-C10-N11-O12 -24° | 0.004 |
| 3 | O1-C2-O3-H15 1°; O1-C2-C4-C5 1°; C7-C8-N9-C10 -168°; C8-N9-C10-N11 66°; N9-C10-N11-O12 25° | 0.008 |
| 4 | O1-C2-O3-H15 0°; O1-C2-C4-C5 -1°; C7-C8-N9-C10 -12°; C8-N9-C10-N11 -65°; N9-C10-N11-O12 -29° | 0.009 |

## CN(CCO)C(=O)Cc1ccc(F)cc1

| conformer | shape | energy above the lowest (eV) |
| --- | --- | --- |
| 1 | C1-N2-C3-C4 -83°; N2-C3-C4-O5 -56°; C3-C4-O5-H23 -22°; C1-N2-C6-O7 170°; N2-C6-C8-C9 -75°; hydrogen bond O5-H···O7 2.03 Å | 0.000 |
| 2 | C1-N2-C3-C4 -83°; N2-C3-C4-O5 -62°; C3-C4-O5-H23 65°; C1-N2-C6-O7 4°; N2-C6-C8-C9 82° | 0.042 |
| 3 | C1-N2-C3-C4 -87°; N2-C3-C4-O5 65°; C3-C4-O5-H23 -171°; C1-N2-C6-O7 170°; N2-C6-C8-C9 79° | 0.044 |
| 4 | C1-N2-C3-C4 -92°; N2-C3-C4-O5 66°; C3-C4-O5-H23 -169°; C1-N2-C6-O7 172°; N2-C6-C8-C9 81° | 0.047 |
| 5 | C1-N2-C3-C4 -90°; N2-C3-C4-O5 63°; C3-C4-O5-H23 -173°; C1-N2-C6-O7 175°; N2-C6-C8-C9 -80° | 0.047 |

## CC[C@H]1NC[C@H](C(C)(C)C)CS1

| conformer | shape | energy above the lowest (eV) |
| --- | --- | --- |
| 1 | C1-C2-C3-N4 64°; C5-C6-C7-C8 177°; C2 on C3 equatorial; C7 on C6 equatorial | 0.000 |
| 2 | C1-C2-C3-N4 175°; C5-C6-C7-C8 59°; C2 on C3 equatorial; C7 on C6 equatorial | 0.109 |
| 3 | C1-C2-C3-N4 65°; C5-C6-C7-C8 -61°; C2 on C3 equatorial; C7 on C6 equatorial | 0.115 |
| 4 | C1-C2-C3-N4 -60°; C5-C6-C7-C8 177°; C2 on C3 equatorial; C7 on C6 equatorial | 0.135 |
| 5 | C1-C2-C3-N4 170°; C5-C6-C7-C8 166° | 0.200 |

## Fc1ccc(CCCC2CC2)cc1

| conformer | shape | energy above the lowest (eV) |
| --- | --- | --- |
| 1 | C4-C5-C6-C7 -74°; C5-C6-C7-C8 -63°; C6-C7-C8-C9 179°; C7-C8-C9-C10 -83° | 0.000 |
| 2 | C4-C5-C6-C7 -89°; C5-C6-C7-C8 179°; C6-C7-C8-C9 -180°; C7-C8-C9-C10 -154° | 0.009 |
| 3 | C4-C5-C6-C7 -73°; C5-C6-C7-C8 -64°; C6-C7-C8-C9 -178°; C7-C8-C9-C10 153° | 0.010 |
| 4 | C4-C5-C6-C7 -107°; C5-C6-C7-C8 63°; C6-C7-C8-C9 63°; C7-C8-C9-C10 77° | 0.017 |
| 5 | C4-C5-C6-C7 -87°; C5-C6-C7-C8 -178°; C6-C7-C8-C9 -64°; C7-C8-C9-C10 -149° | 0.022 |

## O=C(Nc1ccccc1)c1ccccc1NCn1cnnn1

| conformer | shape | energy above the lowest (eV) |
| --- | --- | --- |
| 1 | O1-C2-N3-C4 -3°; C2-N3-C4-C5 -8°; O1-C2-C10-C11 150°; C14-C15-N16-C17 -12°; C15-N16-C17-N18 -61°; hydrogen bond N16-H···O1 1.88 Å | 0.000 |
| 2 | O1-C2-N3-C4 -4°; C2-N3-C4-C5 38°; O1-C2-C10-C11 -144°; C14-C15-N16-C17 -74°; C15-N16-C17-N18 -55°; hydrogen bond N16-H···O1 1.97 Å | 0.017 |
| 3 | O1-C2-N3-C4 -2°; C2-N3-C4-C5 -153°; O1-C2-C10-C11 -135°; C14-C15-N16-C17 -73°; C15-N16-C17-N18 -57°; hydrogen bond N16-H···O1 2.05 Å | 0.031 |
| 4 | O1-C2-N3-C4 -1°; C2-N3-C4-C5 -17°; O1-C2-C10-C11 152°; C14-C15-N16-C17 -18°; C15-N16-C17-N18 -69°; hydrogen bond N16-H···O1 1.86 Å | 0.091 |